## Computed bond dissociation enthalpy by substituent (gas phase, 298.15 K, ±0.6 kcal/mol)

substituent: molecule | product | bond dissociation enthalpy (kcal/mol)
methyl: CN1CCN(C(F)(F)F)CC1 | CN1C[CH]N(C(F)(F)F)CC1 + [H] | 96.4
formyl: O=CN1CCN(C(F)(F)F)CC1 | O=CN1C[CH]N(C(F)(F)F)CC1 + [H] | 96.4
benzyl: FC(F)(F)N1CCN(Cc2ccccc2)CC1 | FC(F)(F)N1[CH]CN(Cc2ccccc2)CC1 + [H] | 96.4
acetyl: CC(=O)N1CCN(C(F)(F)F)CC1 | CC(=O)N1C[CH]N(C(F)(F)F)CC1 + [H] | 96.7
methylthio: CSN1CCN(C(F)(F)F)CC1 | CSN1C[CH]N(C(F)(F)F)CC1 + [H] | 97.5